Reaction energies (calculated, gas phase, 298.15 K, ±0.03 eV)

reaction: heat of reaction (eV)
- C1CC2COC2CN1 + ClCl → ClC1CC2COC2CN1 + Cl: -1.439